**Vibrations (computed, isolated molecules, harmonic)**

C1CCC(O[C@H]2CN[C@@H]3SCNC[C@@H]3C2)CC1, C13H24N2OS

Vibrational wavenumbers, cm⁻¹: 30, 32, 47, 113, 127, 154, 170, 212, 229, 269, 290, 310, 324, 347, 362, 375, 397, 409, 448, 464, 474, 488, 545, 572, 601, 665, 685, 779, 798, 801, 809, 813, 862, 871, 882, 904, 910, 918, 943, 949, 975, 985, 999, 1035, 1047, 1058, 1068, 1084, 1092, 1100, 1126, 1135, 1140, 1152, 1158, 1168, 1186, 1200, 1219, 1244, 1264, 1275, 1283, 1289, 1291, 1301, 1303, 1329, 1336, 1338, 1344, 1354, 1361, 1372, 1377, 1386, 1387, 1392, 1396, 1404, 1414, 1429, 1469, 1473, 1487, 1490, 1492, 1492, 1494, 1499, 1505, 1509, 1513, 2947, 2954, 2975, 3018, 3019, 3019, 3025, 3028, 3029, 3034, 3040, 3047, 3072, 3076, 3077, 3079, 3080, 3083, 3086, 3090, 3098, 3134, 3512, 3534
Zero-point energy: 973 kJ/mol
Entropy at 298.15 K (vibrations below 60 cm^-1 counted as 60): 522.2 J/(mol K)
Rotational constants (GHz): 1.171, 0.172, 0.163

N[C@](O)(CB(O)O)c1ccc(C(F)(F)F)cc1, C9H11BF3NO3

Vibrational wavenumbers, cm⁻¹: 10, 37, 42, 65, 83, 117, 148, 182, 224, 258, 285, 306, 332, 375, 382, 405, 410, 415, 443, 460, 478, 495, 526, 556, 587, 616, 621, 643, 677, 748, 758, 762, 795, 804, 826, 864, 867, 874, 939, 990, 1004, 1013, 1034, 1037, 1091, 1115, 1127, 1134, 1177, 1184, 1204, 1208, 1223, 1241, 1317, 1332, 1338, 1358, 1381, 1415, 1438, 1448, 1460, 1555, 1626, 1663, 1670, 3044, 3113, 3201, 3203, 3215, 3217, 3503, 3596, 3736, 3813, 3850
Zero-point energy: 548 kJ/mol
Entropy at 298.15 K (vibrations below 60 cm^-1 counted as 60): 532.3 J/(mol K)
Rotational constants (GHz): 1.336, 0.175, 0.172

C=C[C@H]1CCN(c2ccccc2)C1, C12H15N

Vibrational wavenumbers, cm⁻¹: 40, 68, 87, 114, 157, 198, 232, 286, 316, 336, 421, 438, 486, 517, 577, 625, 654, 677, 704, 759, 796, 825, 877, 880, 900, 939, 968, 973, 988, 995, 997, 1004, 1019, 1021, 1054, 1094, 1107, 1119, 1172, 1180, 1188, 1207, 1227, 1251, 1266, 1303, 1308, 1323, 1330, 1353, 1371, 1376, 1390, 1409, 1469, 1492, 1495, 1528, 1534, 1547, 1622, 1656, 1696, 2969, 2996, 3036, 3048, 3056, 3068, 3121, 3133, 3146, 3178, 3184, 3201, 3206, 3212, 3238
Zero-point energy: 638 kJ/mol
Entropy at 298.15 K (vibrations below 60 cm^-1 counted as 60): 446.2 J/(mol K)
Rotational constants (GHz): 2.313, 0.391, 0.345

C#CC[C@H]1C[C@@H]1C, C7H10

Vibrational wavenumbers, cm⁻¹: 79, 135, 206, 230, 284, 332, 364, 418, 607, 639, 654, 771, 793, 852, 908, 917, 963, 1033, 1058, 1104, 1106, 1124, 1149, 1207, 1246, 1260, 1328, 1369, 1417, 1446, 1484, 1499, 1504, 1519, 2175, 3030, 3037, 3074, 3102, 3105, 3139, 3153, 3161, 3231, 3464
Zero-point energy: 387 kJ/mol
Entropy at 298.15 K (vibrations below 60 cm^-1 counted as 60): 357.7 J/(mol K)
Rotational constants (GHz): 5.302, 1.602, 1.500